Computed bond dissociation enthalpy by substituent (isolated molecules, 298.15 K, from a machine-learned potential, ±0.5 kcal/mol)

| substituent | molecule | product | bond dissociation enthalpy (kcal/mol) |
| --- | --- | --- | --- |
| 4-(trifluoromethyl)phenyl | O=S(=O)(O)Cc1ccc(C(F)(F)F)cc1 | [O]S(=O)(=O)Cc1ccc(C(F)(F)F)cc1 + [H] | 109.0 |
| 4-nitrophenyl | O=[N+]([O-])c1ccc(CS(=O)(=O)O)cc1 | [O]S(=O)(=O)Cc1ccc([N+](=O)[O-])cc1 + [H] | 109.0 |
| acetoxy | CC(=O)OCS(=O)(=O)O | CC(=O)OCS([O])(=O)=O + [H] | 111.9 |
| isopropyl | CC(C)CS(=O)(=O)O | CC(C)CS([O])(=O)=O + [H] | 107.9 |
| hydroxy | O=S(=O)(O)CO | [O]S(=O)(=O)CO + [H] | 110.2 |
| cyanomethyl | N#CCCS(=O)(=O)O | N#CCCS([O])(=O)=O + [H] | 109.9 |
| 4-methylphenyl | Cc1ccc(CS(=O)(=O)O)cc1 | Cc1ccc(CS([O])(=O)=O)cc1 + [H] | 108.9 |
| phenyl | O=S(=O)(O)Cc1ccccc1 | [O]S(=O)(=O)Cc1ccccc1 + [H] | 108.9 |
| 2-furyl | O=S(=O)(O)Cc1ccco1 | [O]S(=O)(=O)Cc1ccco1 + [H] | 109.2 |
| acetyl | CC(=O)CS(=O)(=O)O | CC(=O)CS([O])(=O)=O + [H] | 112.7 |
| cyclobutyl | O=S(=O)(O)CC1CCC1 | [O]S(=O)(=O)CC1CCC1 + [H] | 107.9 |
| dihydroxyboryl | O=S(=O)(O)CB(O)O | [O]S(=O)(=O)CB(O)O + [H] | 109.3 |

| substituent | molecule | product | bond dissociation enthalpy (kcal/mol) |
| --- | --- | --- | --- |
| ethyl | CCCNC(=O)OCBr | CCC[N]C(=O)OCBr + [H] | 107.4 |
| aminomethyl | NCCNC(=O)OCBr | NCC[N]C(=O)OCBr + [H] | 109.8 |
| chloro | O=C(NCCl)OCBr | O=C([N]CCl)OCBr + [H] | 111.4 |
| methoxycarbonyl | COC(=O)CNC(=O)OCBr | COC(=O)C[N]C(=O)OCBr + [H] | 109.7 |
| fluoro | O=C(NCF)OCBr | O=C([N]CF)OCBr + [H] | 111.6 |
| carbamoyl | NC(=O)CNC(=O)OCBr | NC(=O)C[N]C(=O)OCBr + [H] | 110.4 |
| amino | NCNC(=O)OCBr | NC[N]C(=O)OCBr + [H] | 109.8 |
| H | CNC(=O)OCBr | C[N]C(=O)OCBr + [H] | 106.1 |
| dimethylamino | CN(C)CNC(=O)OCBr | CN(C)C[N]C(=O)OCBr + [H] | 109.0 |
| ethynyl | C#CCNC(=O)OCBr | C#CC[N]C(=O)OCBr + [H] | 109.6 |
| phenyl | O=C(NCc1ccccc1)OCBr | O=C([N]Cc1ccccc1)OCBr + [H] | 109.1 |
| cyano | N#CCNC(=O)OCBr | N#CC[N]C(=O)OCBr + [H] | 110.8 |

| substituent | molecule | product | bond dissociation enthalpy (kcal/mol) |
| --- | --- | --- | --- |
| methoxy | COc1csc(C(=O)O)n1 | COc1[c]sc(C(=O)O)n1 + [H] | 119.6 |
| benzyl | O=C(O)c1nc(Cc2ccccc2)cs1 | O=C(O)c1nc(Cc2ccccc2)[c]s1 + [H] | 118.5 |
| amino | Nc1csc(C(=O)O)n1 | Nc1[c]sc(C(=O)O)n1 + [H] | 119.5 |
| phenyl | O=C(O)c1nc(-c2ccccc2)cs1 | O=C(O)c1nc(-c2ccccc2)[c]s1 + [H] | 118.2 |
| hydroxy | O=C(O)c1nc(O)cs1 | O=C(O)c1nc(O)[c]s1 + [H] | 120.8 |
| tert-butyl | CC(C)(C)c1csc(C(=O)O)n1 | CC(C)(C)c1[c]sc(C(=O)O)n1 + [H] | 118.2 |
| acetamido | CC(=O)Nc1csc(C(=O)O)n1 | CC(=O)Nc1[c]sc(C(=O)O)n1 + [H] | 119.7 |
| vinyl | C=Cc1csc(C(=O)O)n1 | C=Cc1[c]sc(C(=O)O)n1 + [H] | 118.9 |
| chloro | O=C(O)c1nc(Cl)cs1 | O=C(O)c1nc(Cl)[c]s1 + [H] | 120.4 |
| methylsulfonyl | CS(=O)(=O)c1csc(C(=O)O)n1 | CS(=O)(=O)c1[c]sc(C(=O)O)n1 + [H] | 121.3 |
| trifluoromethyl | O=C(O)c1nc(C(F)(F)F)cs1 | O=C(O)c1nc(C(F)(F)F)[c]s1 + [H] | 120.4 |
| hydroxymethyl | O=C(O)c1nc(CO)cs1 | O=C(O)c1nc(CO)[c]s1 + [H] | 119.5 |